Calculated positions (Å), relaxed molecules. Atoms in no particular order

atom x y z
H1 -2.457 2.117 -2.352
C2 2.085 -1.171 -1.472
C3 -2.344 0.079 0.961
H4 -2.066 0.409 3.043
C5 -2.688 -1.078 0.400
C6 -1.604 1.670 -1.840
C7 0.311 -1.346 1.769
H8 2.450 -2.039 0.490
C9 3.287 -0.105 -0.054
H10 3.842 0.034 -2.247
H11 4.248 -1.493 -1.444
C12 0.866 -0.645 0.777
C13 -1.663 2.021 -0.378
C14 2.097 -1.092 0.077
C15 -1.453 0.167 2.173
H16 0.433 0.289 0.441
H17 4.082 -0.169 0.686
O18 -0.802 -1.046 2.492
H19 1.410 -0.417 -1.880
H20 -0.680 2.038 -2.275
C21 -2.804 1.410 0.422
H22 0.735 -2.281 2.109
H23 -3.681 1.272 -0.209
H24 -0.726 0.974 2.050
H25 2.920 0.921 -0.097
H26 -3.349 -1.107 -0.456
H27 1.865 -2.132 -1.931
H28 -2.314 -2.014 0.786
H29 -3.046 2.094 1.237
H30 -1.678 0.590 -1.964
C31 3.542 -0.664 -1.469
O32 -0.824 2.711 0.158

SMILES: C=C(CO/C=C/C1CCC1)CC(C)=O

---

atom x y z
H1 0.902 1.068 1.320
H2 -0.473 1.371 -1.971
C3 -0.343 0.337 -1.673
H4 -1.174 -0.280 -1.995
H5 -1.451 0.636 1.732
N6 -0.141 0.235 -0.286
C7 -0.500 -1.431 1.430
C8 0.906 1.113 0.234
H9 -0.397 -2.452 1.766
S10 -1.227 -0.358 2.603
H11 0.695 2.136 -0.077
H12 1.893 0.824 -0.136
Cl13 1.084 -0.253 -2.694
H14 0.315 -1.852 -0.460
C15 -0.087 -1.095 0.204

SMILES: CN(/C=C\S)CCl

---

atom x y z
H1 0.082 -1.622 5.241
O2 -0.389 2.713 -2.699
H3 1.253 2.081 -4.445
C4 0.811 -0.014 -4.292
H5 -1.242 -2.590 4.609
C6 -1.279 1.031 1.999
H7 2.258 1.182 -3.286
H8 -0.157 -0.014 -4.780
H9 -1.025 2.119 -0.388
H10 0.919 -0.015 -1.389
C11 0.300 0.872 -1.375
H12 2.490 -1.169 -3.759
C13 0.074 -0.765 1.164
C14 0.310 1.726 -2.585
C15 -0.046 -1.414 2.379
H16 -1.764 1.987 1.854
H17 0.642 -1.229 0.370
C18 -0.889 -1.569 4.747
H19 0.434 -2.375 2.520
C20 -0.540 0.478 0.952
C21 -0.780 -0.855 3.431
C22 -0.443 1.206 -0.309
C23 -1.394 0.375 3.220
H24 -1.970 0.827 4.018
C25 1.520 -1.141 -4.239
H26 1.154 -2.057 -4.679
C27 1.251 1.290 -3.697
H28 -1.580 -1.058 5.415

SMILES: C=CCC(=O)/C=C/c1ccc(C)cc1

---

atom x y z
F1 2.959 1.333 3.012
H2 -0.193 -1.372 -2.782
C3 1.406 0.304 1.603
H4 2.157 0.041 0.861
H5 1.363 -0.523 2.313
H6 -1.705 0.561 -1.212
O7 -0.752 1.296 1.251
H8 -2.413 -0.462 0.023
C9 0.053 0.442 0.956
C10 -1.273 -1.288 -2.909
C11 -1.660 -0.440 -0.764
O12 0.482 -1.482 -0.371
F13 2.083 2.533 1.408
H14 -1.515 -0.321 -3.360
C15 -0.301 -0.602 -0.112
H16 1.065 1.947 3.007
H17 -1.618 -2.083 -3.562
O18 -1.955 -1.445 -1.678
C19 1.813 1.563 2.319

SMILES: COCC(=O)C(=O)CC(F)F